**Conformers, computed (gas phase, atoms numbered as in the SMILES, hydrogens last, machine-learned potential, ±0.004 eV)**

CC(C)[C@@H]1CO[C@@H](CNc2ccccn2)[C@@H](C=O)[C@@H]1C=O:

conformer: shape | energy above the lowest (eV)
1: C1-C2-C4-C5 174°; O6-C7-C8-N9 156°; C7-C8-N9-C10 73°; C8-N9-C10-C11 162°; C7-C16-C17-O18 140°; C2 on C4 equatorial; C8 on C7 equatorial; C17 on C16 axial; C20 on C19 axial | 0.000
2: C1-C2-C4-C5 -87°; O6-C7-C8-N9 51°; C7-C8-N9-C10 144°; C8-N9-C10-C11 167°; C7-C16-C17-O18 114°; C2 on C4 equatorial; C8 on C7 equatorial; C17 on C16 axial; C20 on C19 axial | 0.021
3: C1-C2-C4-C5 179°; O6-C7-C8-N9 -169°; C7-C8-N9-C10 -102°; C8-N9-C10-C11 -170°; C7-C16-C17-O18 137°; C2 on C4 equatorial; C8 on C7 equatorial; C17 on C16 axial; C20 on C19 axial | 0.071
4: C1-C2-C4-C5 40°; O6-C7-C8-N9 169°; C7-C8-N9-C10 65°; C8-N9-C10-C11 -167°; C7-C16-C17-O18 -80°; C2 on C4 equatorial; C8 on C7 equatorial; C17 on C16 axial; C20 on C19 axial; hydrogen bond N9-H···O18 2.27 Å | 0.107
5: C1-C2-C4-C5 54°; O6-C7-C8-N9 -58°; C7-C8-N9-C10 -176°; C8-N9-C10-C11 -164°; C7-C16-C17-O18 -164°; C2 on C4 equatorial; C8 on C7 equatorial; C17 on C16 axial; C20 on C19 axial | 0.182

CC(C)[C@@H]1CO[C@@H](CNc2ccccn2)[C@H](C=O)[C@H]1C=O:

1: C1-C2-C4-C5 173°; O6-C7-C8-N9 58°; C7-C8-N9-C10 96°; C8-N9-C10-C11 -167°; C7-C16-C17-O18 -128°; C2 on C4 equatorial; C8 on C7 equatorial; C17 on C16 equatorial; C20 on C19 equatorial | 0.000
2: C1-C2-C4-C5 80°; O6-C7-C8-N9 63°; C7-C8-N9-C10 87°; C8-N9-C10-C11 32°; C7-C16-C17-O18 -11°; C2 on C4 equatorial; C8 on C7 equatorial; C17 on C16 equatorial; C20 on C19 equatorial | 0.067
3: C1-C2-C4-C5 -60°; O6-C7-C8-N9 64°; C7-C8-N9-C10 179°; C8-N9-C10-C11 -22°; C7-C16-C17-O18 -103°; C2 on C4 equatorial; C8 on C7 equatorial; C17 on C16 equatorial; C20 on C19 equatorial | 0.072
4: C1-C2-C4-C5 80°; O6-C7-C8-N9 178°; C7-C8-N9-C10 -162°; C8-N9-C10-C11 -165°; C7-C16-C17-O18 -57°; C2 on C4 equatorial; C8 on C7 equatorial; C17 on C16 equatorial; C20 on C19 equatorial | 0.143
5: C1-C2-C4-C5 -172°; O6-C7-C8-N9 57°; C7-C8-N9-C10 92°; C8-N9-C10-C11 -170°; C7-C16-C17-O18 -70° | 0.161

CC(C)[C@@H]1CO[C@H](CNc2ccccn2)[C@@H](C=O)[C@H]1C=O:

1: C1-C2-C4-C5 73°; O6-C7-C8-N9 67°; C7-C8-N9-C10 73°; C8-N9-C10-C11 -165°; C7-C16-C17-O18 -177°; C2 on C4 axial; C8 on C7 equatorial; C17 on C16 equatorial; C20 on C19 axial | 0.000
2: C1-C2-C4-C5 70°; O6-C7-C8-N9 -168°; C7-C8-N9-C10 92°; C8-N9-C10-C11 -165°; C7-C16-C17-O18 -25°; hydrogen bond N9-H···O18 2.25 Å | 0.029
3: C1-C2-C4-C5 -164°; O6-C7-C8-N9 -84°; C7-C8-N9-C10 99°; C8-N9-C10-C11 -23°; C7-C16-C17-O18 1°; C2 on C4 axial; C8 on C7 equatorial; C17 on C16 equatorial; C20 on C19 axial | 0.096
4: C1-C2-C4-C5 -165°; O6-C7-C8-N9 -61°; C7-C8-N9-C10 -168°; C8-N9-C10-C11 24°; C7-C16-C17-O18 6°; C2 on C4 axial; C8 on C7 equatorial; C17 on C16 equatorial; C20 on C19 axial | 0.112